Calculated positions (bohr), relaxed molecules. Atoms in no particular order

atom x y z
H1 -2.448 -0.922 2.981
H2 2.675 -7.668 -4.886
C3 -5.749 1.300 -0.564
C4 0.087 -4.911 -3.480
H5 1.280 8.203 4.595
C6 1.934 -1.336 -1.312
C7 -2.935 0.603 -0.877
C8 -0.177 -2.626 -2.198
C9 2.157 6.344 4.667
O10 -7.528 1.501 -1.954
C11 2.477 -5.898 -3.886
C12 0.408 4.414 3.762
C13 4.328 -2.353 -1.745
O14 -2.611 -1.808 -1.871
N15 -5.435 1.619 1.979
H16 -1.592 -5.864 -4.144
C17 -2.763 0.897 2.066
C18 -1.042 2.816 3.023
H19 6.477 -5.395 -3.346
H20 5.969 -1.350 -1.058
H21 2.718 5.965 6.608
H22 -6.611 2.252 3.332
H23 -1.839 2.029 -1.889
H24 1.754 0.419 -0.285
C25 4.615 -4.621 -3.024
H26 3.850 6.389 3.501

Bonds of each atom but hydrogen, with their lengths:
C3: C7 2.916, O10 2.267, N15 2.582
C4: C8 2.633, C11 2.617, H16 2.042
C6: C8 2.628, C13 2.637, H24 2.041
C7: C3 2.916, O14 2.628, C17 2.963, H23 2.064
C8: C4 2.633, C6 2.628, O14 2.589
C9: H5 2.057, C12 2.757, H21 2.056, H26 2.056
O10: C3 2.267
C11: H2 2.043, C4 2.617, C25 2.635
C12: C9 2.757, C18 2.281
C13: C6 2.637, H20 2.042, C25 2.620
O14: C7 2.628, C8 2.589
N15: C3 2.582, C17 2.769, H22 1.901
C17: H1 2.060, C7 2.963, N15 2.769, C18 2.750
C18: C12 2.281, C17 2.750
C25: C11 2.635, C13 2.620, H19 2.042

Double bond: C3=O10
Triple bond: C12#C18
Aromatic bonds: C4:C8, C4:C11, C6:C8, C6:C13, C11:C25, C13:C25

SMILES: CC#C[C@H]1NC(=O)[C@@H]1Oc1ccccc1

Atoms in the order of the SMILES: C9, C12, C18, C17, N15, C3, O10, C7, O14, C8, C4, C11, C25, C13, C6

atom x y z
F1 -3.988 -0.115 6.534
F2 -0.171 0.908 7.418
H3 3.388 -1.433 -5.124
H4 -2.228 0.655 2.311
O5 -0.851 -2.196 4.658
H6 -3.028 1.767 -3.103
H7 1.536 3.803 -5.562
C8 -0.994 1.723 -2.811
O9 1.746 0.371 2.056
H10 1.720 -3.400 0.713
C11 0.248 -0.860 -2.259
H12 -0.468 3.092 -1.366
C13 0.781 -1.603 0.410
C14 0.748 1.954 -5.142
C15 -1.642 -1.027 6.779
F16 -1.639 -2.695 8.626
H17 -0.797 -2.382 -3.179
C18 -0.649 -0.625 2.532
H19 3.941 0.880 -2.751
C20 2.507 -0.025 -3.916
H21 -0.158 1.205 -6.830

Bonds of each atom but hydrogen, with their lengths:
F1: C15 2.529
F2: C15 2.513
O5: C15 2.548, C18 2.651
C8: H6 2.055, C11 2.919, H12 2.059, C14 2.919
O9: C13 2.745, C18 2.637
C11: C8 2.919, C13 2.821, H17 2.063, C20 2.923
C13: O9 2.745, H10 2.050, C11 2.821, C18 2.739
C14: H7 2.053, C8 2.919, C20 2.918, H21 2.057
C15: F1 2.529, F2 2.513, O5 2.548, F16 2.489
F16: C15 2.489
C18: H4 2.045, O5 2.651, O9 2.637, C13 2.739
C20: H3 2.054, C11 2.923, C14 2.918, H19 2.057

SMILES: FC(F)(F)O[C@H]1O[C@@H]1C1CCC1

Atoms in the order of the SMILES: F1, C15, F16, F2, O5, C18, O9, C13, C11, C20, C14, C8